## Bonds broken and formed (calculated, isolated molecules, 298.15 K, bond dissociation enthalpies in kJ/mol, from a machine-learned potential, ±2 kJ/mol)

N#Cc1cnc(CO)cn1 + ClCl (chlorine) → N#Cc1ncc(CO)nc1Cl + Cl (hydrogen chloride): ΔH -116 kJ/mol
  broken: C-H in N#Cc1cnc(CO)cn1 457, Cl-Cl in ClCl (chlorine) 242
  formed: C-Cl in N#Cc1ncc(CO)nc1Cl 384, H-Cl in Cl (hydrogen chloride) 431